# Computed enthalpies of isomers (isolated molecules, 298.15 K, machine-learned potential, ±0.01 eV)

## C4H7BrO2

isomer	enthalpy above the lowest of these (eV)
C[C@H](Br)CC(=O)O	0.000
CC[C@H](Br)C(=O)O	0.169
COC(=O)[C@H](C)Br	0.589
CC(=O)[C@H](Br)CO	0.897
O[C@H]1C[C@H](Br)CO1	0.979
O[C@H]1CO[C@@H](Br)C1	1.110
O=C[C@H](CO)CBr	1.230
CC(=O)COCBr	1.340
CO[C@H](C=O)CBr	1.734
OC[C@H](Br)[C@H]1CO1	2.129
BrCOC[C@H]1CO1	2.553

## C15H21FN2O2

isomer	enthalpy above the lowest of these (eV)
O=C(O[C@H]1CC[C@H](F)C1)[C@H]1CCCCCc2[nH]cnc21	0.000
O=C(O[C@H]1CC[C@H](F)C1)[C@@H]1CCCCCc2[nH]cnc21	0.044
O=C(O[C@H]1CC[C@@H](F)C1)[C@H]1CCCCCc2[nH]cnc21	0.063
O=C(O[C@H]1CC[C@@H](F)C1)[C@@H]1CCCCCc2[nH]cnc21	0.093

## C11H21N

isomer	enthalpy above the lowest of these (eV)
C=C[C@H]1CC[C@@H]1[C@@H](C)CN(C)C	0.000
C=C[C@H]1CC[C@@H]1[C@H](C)CN(C)C	0.005
C=C[C@H]1CC[C@H]1[C@H](C)CN(C)C	0.058
C=C[C@H]1CC[C@H]1[C@@H](C)CN(C)C	0.066

## C7H12O3

isomer	enthalpy above the lowest of these (eV)
CC(C)/C=C(\O)CC(=O)O	0.000
CC(C)/C=C(/O)CC(=O)O	0.085

## C7H12O3S

isomer	enthalpy above the lowest of these (eV)
C=CC/C=C\COS(C)(=O)=O	0.000
C=CC/C=C/COS(C)(=O)=O	0.030

## C10H15NO3

isomer	enthalpy above the lowest of these (eV)
C=C[C@H](CC(=O)O)C[C@H](C=C)C(N)=O	0.000
C=C[C@H](CC(=O)O)C[C@@H](C=C)C(N)=O	0.008